Tautomers, calculated (gas phase, 298.15 K, ±0.013 eV)

{"tautomer_a": "OC=CO", "tautomer_b": "O=CCO", "delta_h_a_to_b_ev": -0.320, "delta_g_a_to_b_ev": -0.301, "b_at_equilibrium": ">99"}
{"tautomer_a": "COCCC(=O)OC", "tautomer_b": "COCC=C(O)OC", "delta_h_a_to_b_ev": 1.014, "delta_g_a_to_b_ev": 1.054, "b_at_equilibrium": "<1"}
{"tautomer_a": "Clc1c[nH]cn1", "tautomer_b": "Clc1cnc[nH]1", "delta_h_a_to_b_ev": 0.080, "delta_g_a_to_b_ev": 0.077, "b_at_equilibrium": 5}